# Calculated enthalpies of isomers (gas phase, 298.15 K, ±1 kJ/mol)

## C3H3NOS

{"isomer": "Oc1nccs1", "relative_enthalpy_kj_per_mol": 0}
{"isomer": "Sc1cnco1", "relative_enthalpy_kj_per_mol": 52}

## C8H16O3S

{"isomer": "CC[C@@H]1CCC[C@@H](S(C)(=O)=O)O1", "relative_enthalpy_kj_per_mol": 0}
{"isomer": "CC[C@@H]1CCC[C@H](S(C)(=O)=O)O1", "relative_enthalpy_kj_per_mol": 1}

## C6H4F3N3O3S

{"isomer": "O/N=C\\c1nc(/C(O)=C/OC(F)(F)F)ns1", "relative_enthalpy_kj_per_mol": 0}
{"isomer": "O/N=C/c1nc(/C(O)=C/OC(F)(F)F)ns1", "relative_enthalpy_kj_per_mol": 4}
{"isomer": "O/N=C\\c1nc(/C(O)=C\\OC(F)(F)F)ns1", "relative_enthalpy_kj_per_mol": 15}
{"isomer": "O/N=C/c1nc(/C(O)=C\\OC(F)(F)F)ns1", "relative_enthalpy_kj_per_mol": 20}

## C7H10BF3O3

{"isomer": "OB(O)[C@@H]1C=CCC[C@@H]1OC(F)(F)F", "relative_enthalpy_kj_per_mol": 0}
{"isomer": "OB(O)[C@@H]1C=CCC[C@H]1OC(F)(F)F", "relative_enthalpy_kj_per_mol": 3}

## C5H8F3N

{"isomer": "N[C@@H]1CC[C@H]1C(F)(F)F", "relative_enthalpy_kj_per_mol": 0}
{"isomer": "N[C@@H]1CC[C@@H]1C(F)(F)F", "relative_enthalpy_kj_per_mol": 6}

## C4H5F4N

{"isomer": "FC(F)[C@@H]1N[C@H]1C(F)F", "relative_enthalpy_kj_per_mol": 0}
{"isomer": "FC(F)[C@H]1N[C@H]1C(F)F", "relative_enthalpy_kj_per_mol": 10}

## C11H17NO2

{"isomer": "CC(C)[C@@H](O)[C@@H](O)Cc1ccncc1", "relative_enthalpy_kj_per_mol": 0}
{"isomer": "CC(C)[C@@H](O)[C@H](O)Cc1ccncc1", "relative_enthalpy_kj_per_mol": 1}

## C14H12N8O2

{"isomer": "COc1cc(/C(=N\\c2ncccn2)C(=O)Nc2ccnnc2)n[nH]1", "relative_enthalpy_kj_per_mol": 0}
{"isomer": "COc1cc(/C(=N/c2ncccn2)C(=O)Nc2ccnnc2)n[nH]1", "relative_enthalpy_kj_per_mol": 0}